Computed proton affinities (gas phase, 298.15 K, machine-learned potential, ±2 kJ/mol)

CPCCO:

| ion formed | atom | proton affinity (kJ/mol) |
| --- | --- | --- |
| C[PH2+]CCO | P | 932.6 |
| CPCC[OH2+] | O | 817.6 |

CC(C)C1CCC(=O)C(CO)C1:

| ion formed | atom | proton affinity (kJ/mol) |
| --- | --- | --- |
| CC(C)C1CCC(=[OH+])C(CO)C1 | O | 883.3 |

CC(S)CC[N+](=O)[O-]:

| ion formed | atom | proton affinity (kJ/mol) |
| --- | --- | --- |
| CC([SH2+])CC[N+](=O)[O-] | S | 791.7 |

C=Cc1cncc(C(F)(F)F)c1:

| ion formed | atom | proton affinity (kJ/mol) |
| --- | --- | --- |
| C=Cc1c[nH+]cc(C(F)(F)F)c1 | N | 903.2 |

CSC1C=CCCC1c1ccc([N+](=O)[O-])cc1:

| ion formed | atom | proton affinity (kJ/mol) |
| --- | --- | --- |
| C[SH+]C1C=CCCC1c1ccc([N+](=O)[O-])cc1 | S | 855.8 |

FCN=C=S:

| ion formed | atom | proton affinity (kJ/mol) |
| --- | --- | --- |
| FC[NH+]=C=S | N | 771.5 |
| FCN=C=[SH+] | S | 750.2 |